Bond lengths and angles, computed (isolated molecules, atoms numbered as in the SMILES, hydrogens last)

N#C[C@]1(NC(=O)c2nnsn2)CCC[C@@]2(F)CSCN[C@@H]21

bond: length (Å)
- N1#C2: 1.156
- C2-C3: 1.481
- C3-N4: 1.456
- N4-C5: 1.359
- C5=O6: 1.210
- C5-C7: 1.504
- C7:N8: 1.368
- N8:N9: 1.294
- N9:S10: 1.654
- S10:N11: 1.610
- C3-C12: 1.538
- C12-C13: 1.525
- C13-C14: 1.526
- C14-C15: 1.513
- C15-F16: 1.405
- C15-C17: 1.537
- C17-S18: 1.802
- S18-C19: 1.840
- C19-N20: 1.456
- N20-C21: 1.451
- C21-C3: 1.539
- N11:C7: 1.317
- C21-C15: 1.527

angle: value (degrees)
- N1-C2-C3: 177.4
- C2-C3-N4: 108.5
- C2-C3-C12: 110.8
- C2-C3-C21: 112.0
- N4-C3-C12: 112.4
- N4-C3-C21: 104.9
- C12-C3-C21: 108.1
- C3-N4-C5: 123.0
- N4-C5-O6: 125.9
- N4-C5-C7: 112.3
- O6-C5-C7: 121.8
- C5-C7-N8: 120.6
- C5-C7-N11: 122.1
- N8-C7-N11: 117.3

N#C[C@]1(N/C=C/S(N)(=O)=O)NCCO1

bond: length (Å)
- N1#C2: 1.155
- C2-C3: 1.484
- C3-N4: 1.439
- N4-C5: 1.377
- C5=C6: 1.339
- C6-S7: 1.733
- S7-N8: 1.646
- S7=O9: 1.428
- S7=O10: 1.431
- C3-N11: 1.443
- N11-C12: 1.477
- C12-C13: 1.545
- C13-O14: 1.431
- O14-C3: 1.404

angle: value (degrees)
- N1-C2-C3: 177.6
- C2-C3-N4: 112.5
- C2-C3-N11: 111.3
- C2-C3-O14: 107.4
- N4-C3-N11: 106.8
- N4-C3-O14: 111.0
- N11-C3-O14: 107.8
- C3-N4-C5: 122.9
- N4-C5-C6: 126.8
- C5-C6-S7: 118.4
- C6-S7-N8: 102.5
- C6-S7-O9: 109.0
- C6-S7-O10: 108.0
- N8-S7-O9: 105.2